# Conformers (calculated, gas phase, atoms numbered as in the SMILES, hydrogens last, from a machine-learned potential, ±0.4 kJ/mol)

## CC#CCOS(=O)(=O)c1ccccc1

conformer,shape,relative energy (kJ/mol)
1,C3-C4-O5-S6 82°; C4-O5-S6-O7 33°; O5-S6-C9-C10 -69°,0.0
2,C3-C4-O5-S6 -174°; C4-O5-S6-O7 -39°; O5-S6-C9-C10 -106°,4.9
3,C3-C4-O5-S6 -177°; C4-O5-S6-O7 68°; O5-S6-C9-C10 91°,8.9
4,C3-C4-O5-S6 -179°; C4-O5-S6-O7 63°; O5-S6-C9-C10 94°,9.0
5,C3-C4-O5-S6 -93°; C4-O5-S6-O7 37°; O5-S6-C9-C10 -73°,9.0

## C[S@](=O)CN(C=O)CCc1ccccc1

conformer,shape,relative energy (kJ/mol)
1,C1-S2-C4-N5 54°; S2-C4-N5-C6 -97°; C4-N5-C6-O7 6°; C4-N5-C8-C9 -89°; N5-C8-C9-C10 -63°,0.0
2,C1-S2-C4-N5 58°; S2-C4-N5-C6 -103°; C4-N5-C6-O7 2°; C4-N5-C8-C9 93°; N5-C8-C9-C10 -57°,2.8
3,C1-S2-C4-N5 179°; S2-C4-N5-C6 98°; C4-N5-C6-O7 1°; C4-N5-C8-C9 -90°; N5-C8-C9-C10 60°,7.6
4,C1-S2-C4-N5 179°; S2-C4-N5-C6 99°; C4-N5-C6-O7 -2°; C4-N5-C8-C9 -79°; N5-C8-C9-C10 -62°,8.3
5,C1-S2-C4-N5 178°; S2-C4-N5-C6 105°; C4-N5-C6-O7 177°; C4-N5-C8-C9 -97°; N5-C8-C9-C10 58°,10.3

## O=C(O)CO[P@](=O)(O)OP(=O)(O)O

conformer,shape,relative energy (kJ/mol)
1,O1-C2-O3-H14 1°; O1-C2-C4-O5 9°; C2-C4-O5-P6 -70°; C4-O5-P6-O7 -141°; O5-P6-O8-H17 -38°; hydrogen bond O8-H···O1 1.84 Å; hydrogen bond O12-H···O7 1.77 Å,0.0
2,O1-C2-O3-H14 -1°; O1-C2-C4-O5 -9°; C2-C4-O5-P6 71°; C4-O5-P6-O7 23°; O5-P6-O8-H17 53°; hydrogen bond O8-H···O1 2.00 Å; hydrogen bond O13-H···O7 1.88 Å,4.7
3,O1-C2-O3-H14 -2°; O1-C2-C4-O5 -9°; C2-C4-O5-P6 71°; C4-O5-P6-O7 25°; O5-P6-O8-H17 52°; hydrogen bond O8-H···O1 1.97 Å; hydrogen bond O12-H···O7 1.81 Å,6.2
4,O1-C2-O3-H14 -2°; O1-C2-C4-O5 -11°; C2-C4-O5-P6 71°; C4-O5-P6-O7 25°; O5-P6-O8-H17 53°; hydrogen bond O8-H···O1 1.97 Å; hydrogen bond O12-H···O7 1.79 Å,10.4
5,O1-C2-O3-H14 2°; O1-C2-C4-O5 6°; C2-C4-O5-P6 -115°; C4-O5-P6-O7 -47°; O5-P6-O8-H17 122°; hydrogen bond O12-H···O1 1.77 Å,23.4

## Clc1ccc(CCc2ccccc2)cc1

conformer,shape,relative energy (kJ/mol)
1,C4-C5-C6-C7 93°; C5-C6-C7-C8 -62°; C6-C7-C8-C9 95°,0.0
2,C4-C5-C6-C7 -86°; C5-C6-C7-C8 -64°; C6-C7-C8-C9 -83°,0.0
3,C4-C5-C6-C7 -85°; C5-C6-C7-C8 -61°; C6-C7-C8-C9 98°,0.1
4,C4-C5-C6-C7 -88°; C5-C6-C7-C8 180°; C6-C7-C8-C9 -89°,3.4

## C[Si](C)(C)[C@H]1C[C@@H]1c1ccccc1

conformer,shape,relative energy (kJ/mol)
1,C1-Si2-C5-C6 91°; C6-C7-C8-C9 -32°,0.0
2,C1-Si2-C5-C6 88°; C6-C7-C8-C9 -127°,4.3

## O=C(Nc1cncnn1)N[C@H]1OC[C@H]2NCCC[C@H]21

conformer,shape,relative energy (kJ/mol)
1,O1-C2-N3-C4 4°; C2-N3-C4-C5 -8°; O1-C2-N10-C11 11°; C2-N10-C11-O12 87°; hydrogen bond N10-H···N15 2.22 Å,0.0
2,O1-C2-N3-C4 0°; C2-N3-C4-C5 0°; O1-C2-N10-C11 14°; C2-N10-C11-O12 84°; hydrogen bond N10-H···N15 2.23 Å,0.0
3,O1-C2-N3-C4 3°; C2-N3-C4-C5 -10°; O1-C2-N10-C11 10°; C2-N10-C11-O12 164°; C13 on C14 axial; C11 on C19 equatorial,4.1
4,O1-C2-N3-C4 -166°; C2-N3-C4-C5 -44°; O1-C2-N10-C11 -6°; C2-N10-C11-O12 138°; C13 on C14 equatorial; C11 on C19 axial; hydrogen bond N10-H···N15 2.26 Å,4.4
5,O1-C2-N3-C4 -1°; C2-N3-C4-C5 2°; O1-C2-N10-C11 170°; C2-N10-C11-O12 173°; C13 on C14 axial; C11 on C19 equatorial,12.5